Computed bond strengths of CC(=O)OC(CC=O)c1ccco1 (isolated molecules, 298.15 K, from a machine-learned potential, ±2 kJ/mol):

| bond | radicals formed | bond dissociation enthalpy (kJ/mol) |
| --- | --- | --- |
| C-C | CC(=O)O[CH]c1ccco1 + [CH2]C=O | 293.2 |
| C-O | CC([O])=O + O=CC[CH]c1ccco1 | 306.0 |
| C-C | [CH2]C(OC(C)=O)c1ccco1 + [CH]=O | 355.4 |
| C-H | CC(=O)O[C](CC=O)c1ccco1 + [H] | 363.6 |
| C-H | CC(=O)OC(C[C]=O)c1ccco1 + [H] | 375.2 |
| C-H | CC(=O)OC([CH]C=O)c1ccco1 + [H] | 392.9 |
| C-C | [CH3] + O=[C]OC(CC=O)c1ccco1 | 396.0 |
| C-H | [CH2]C(=O)OC(CC=O)c1ccco1 + [H] | 413.0 |
| C-O | C[C]=O + [O]C(CC=O)c1ccco1 | 425.8 |
| C-C | CC(=O)O[CH]CC=O + [c]1ccco1 | 462.0 |
| C-H | CC(=O)OC(CC=O)c1cc[c]o1 + [H] | 500.9 |
| C-H | CC(=O)OC(CC=O)c1c[c]co1 + [H] | 502.0 |
| C-H | CC(=O)OC(CC=O)c1[c]cco1 + [H] | 505.8 |